# Computed geometry (isolated molecules, Å, at the energy minimum)

## CSCOCB(O)O, C3H9BO3S

Rotational constants (GHz): 3.492, 0.730, 0.704

17
C3H9BO3S
H -1.01 1.35 -2.89
H 2.03 0.85 0.58
H 0.15 0.14 -2.29
H -1.41 1.96 -0.39
S -2.02 -0.17 -1.30
O -0.11 0.67 0.42
O 2.47 0.16 1.08
C -1.41 0.94 -0.01
H -0.60 -0.48 2.08
H -1.09 -0.32 -3.47
C -0.87 0.31 -2.61
O 1.92 -1.80 2.28
C 0.02 -0.54 1.17
B 1.54 -0.73 1.53
H -0.36 -1.38 0.59
H 2.87 -1.82 2.42
H -2.13 0.85 0.81

## C#CO/N=C/c1cc(C(C)(C)C)cc2cc(C=O)ccc12, C18H17NO2

Rotational constants (GHz): 0.280, 0.226, 0.129

38
C18H17NO2
H -3.32 -0.62 0.37
H 2.36 0.79 -2.81
C 0.33 0.79 -0.95
H 4.09 0.75 -2.45
O -2.60 -3.46 4.34
C -1.55 -3.03 3.91
C -1.99 0.91 -1.52
C -1.42 -2.15 2.73
C 2.85 0.87 -0.68
C -0.95 0.39 -0.63
H 3.09 -0.69 -2.17
H 3.86 2.77 -0.96
H 2.11 -0.79 1.43
H 4.01 -0.74 0.20
H 2.69 2.77 0.37
C -2.44 -0.92 0.92
C -6.37 0.77 -2.54
C -5.19 1.01 -2.49
C -0.02 -0.88 1.22
H 0.45 1.44 -1.81
H 3.84 0.67 1.25
H -7.41 0.57 -2.59
H 4.92 0.72 -0.14
H -3.54 -2.09 2.34
H -1.67 1.59 -2.30
C 1.48 0.38 -0.23
N -3.23 0.60 -1.45
C 1.28 -0.44 0.84
C -0.18 -1.72 2.34
C 3.11 0.40 -2.12
H 2.13 2.84 -1.30
H 0.70 -2.04 2.89
C 2.88 2.41 -0.64
O -3.92 1.31 -2.50
C -1.17 -0.47 0.49
C -2.57 -1.74 2.01
H -0.59 -3.29 4.40
C 3.96 0.34 0.21

## C#CO/N=C\c1cc(C(C)(C)C)cc2cc(C=O)ccc12, C18H17NO2

Rotational constants (GHz): 0.385, 0.200, 0.140

38
C18H17NO2
H -2.74 3.63 -0.02
H -1.74 1.78 -2.23
C 1.50 -0.89 0.52
C 0.42 1.32 0.51
H -1.50 3.28 1.19
H -1.79 -1.08 -0.30
C 5.20 0.96 1.62
C -2.05 1.60 -0.09
H -1.05 3.49 -0.51
H -2.70 0.37 -1.77
H 0.62 -3.53 0.78
H 2.64 -2.74 0.53
H 2.87 2.17 1.20
C -2.38 -4.20 -3.49
C 0.11 -2.91 0.05
H 5.16 2.05 1.74
C 1.57 0.51 0.70
C 0.24 -1.45 0.15
C -1.81 3.08 0.16
O 6.24 0.36 1.80
H -2.85 1.24 1.90
C -3.15 1.12 0.86
H 0.53 2.38 0.65
C -0.85 -0.63 -0.03
C -1.78 -3.58 -2.66
C -2.50 1.41 -1.54
H -2.89 -4.76 -4.23
C 3.86 -1.09 1.05
H 4.76 -1.67 1.19
C 2.67 -1.67 0.70
C 2.81 1.09 1.06
H -3.40 0.07 0.70
O -1.17 -2.82 -1.79
N -0.52 -3.64 -0.79
H -3.42 1.97 -1.71
H -4.06 1.70 0.70
C 3.93 0.31 1.24
C -0.79 0.77 0.15

## NC(=O)[C@H]1CN1c1ccc(Cl)cc1, C9H9ClN2O

Rotational constants (GHz): 2.352, 0.280, 0.264

22
C9H9ClN2O
H -0.21 -2.98 -0.62
C -0.02 3.08 -1.31
H 1.78 -2.06 1.16
C 1.24 2.54 -1.13
H -0.85 -0.54 1.82
C 1.17 -1.16 1.22
H -1.11 -4.30 0.08
H 1.60 -0.32 1.75
C 0.24 0.48 -0.36
N -0.66 -3.41 0.17
N 0.37 -0.87 0.04
C -1.03 1.03 -0.55
C 1.37 1.24 -0.65
C -1.16 2.33 -1.02
H -2.14 2.77 -1.17
Cl -0.19 4.70 -1.90
C -0.31 -1.29 1.25
C -0.97 -2.64 1.25
H 2.12 3.13 -1.35
H 2.35 0.81 -0.51
H -1.91 0.45 -0.33
O -1.68 -3.00 2.17

## CCOc1nnc(SC(C)(C)C)c(CN)n1, C10H18N4OS

Rotational constants (GHz): 0.669, 0.299, 0.222

34
C10H18N4OS
C -1.27 1.33 2.53
H -0.01 1.98 -2.87
C 0.67 -1.87 -1.23
S -0.60 2.12 -0.06
N 0.74 -1.58 0.05
H 2.07 -4.74 -1.25
N 0.23 -1.07 -2.22
C 1.50 -4.02 -0.67
N -0.67 0.58 -4.26
H 1.45 1.17 1.99
H -0.22 -3.96 0.62
H -1.19 1.56 3.59
O 1.05 -3.08 -1.66
H 0.72 -5.45 0.72
C -0.08 0.50 -0.47
H -0.25 4.46 1.45
C -0.86 3.74 2.00
H -0.32 -5.16 -0.68
C -0.14 0.13 -1.85
H 1.70 2.89 1.61
H -2.31 1.44 2.23
H 2.16 -3.52 0.03
H 1.17 2.40 3.23
H -1.25 -0.24 -4.30
C -0.64 1.09 -2.91
H -1.90 3.87 1.71
H -0.77 3.96 3.06
H -0.95 0.31 2.37
H 0.25 0.27 -4.53
C 1.08 2.18 2.16
H -1.64 1.42 -2.62
C 0.34 -4.68 0.04
N 0.36 -0.34 0.43
C -0.38 2.31 1.76

## CC/C(CC#N)=N\C, C6H10N2

Rotational constants (GHz): 3.199, 1.411, 1.108

18
C6H10N2
H -2.41 0.46 1.04
H 0.61 -0.30 -2.25
H -1.56 2.01 0.90
C -1.43 0.94 1.05
H 1.43 1.27 -2.13
H -0.04 1.13 -3.07
C -0.58 0.39 -0.09
H 1.96 -0.70 -0.24
H -0.32 -1.55 -0.94
N -0.32 1.21 -1.02
H -0.81 -1.56 0.74
C -0.16 -1.06 0.02
N -0.32 0.48 3.38
C 1.30 -1.20 0.46
C 0.46 0.78 -2.17
H 1.57 -2.25 0.52
C -0.82 0.69 2.36
H 1.45 -0.75 1.44